Conformers (calculated, gas phase, atoms numbered as in the SMILES, hydrogens last, from a machine-learned potential, ±0.1 kcal/mol)

C#CC/C=C\C(=C)CC=C:

| conformer | shape | ΔE (kcal/mol) |
| --- | --- | --- |
| 1 | C2-C3-C4-C5 -103°; C4-C5-C6-C7 46°; C5-C6-C8-C9 -169°; C6-C8-C9-C10 -117° | 0.00 |
| 2 | C2-C3-C4-C5 -104°; C4-C5-C6-C7 42°; C5-C6-C8-C9 70°; C6-C8-C9-C10 12° | 0.17 |
| 3 | C2-C3-C4-C5 -137°; C4-C5-C6-C7 -48°; C5-C6-C8-C9 170°; C6-C8-C9-C10 118° | 0.26 |
| 4 | C2-C3-C4-C5 136°; C4-C5-C6-C7 49°; C5-C6-C8-C9 67°; C6-C8-C9-C10 121° | 0.33 |

C#CC/C=C\C(=C)CN:

| conformer | shape | ΔE (kcal/mol) |
| --- | --- | --- |
| 1 | C2-C3-C4-C5 104°; C4-C5-C6-C7 -46°; C5-C6-C8-N9 -64°; C6-C8-N9-H19 61° | 0.00 |
| 2 | C2-C3-C4-C5 134°; C4-C5-C6-C7 49°; C5-C6-C8-N9 64°; C6-C8-N9-H19 -59° | 0.16 |
| 3 | C2-C3-C4-C5 92°; C4-C5-C6-C7 178°; C5-C6-C8-N9 77°; C6-C8-N9-H19 175° | 0.18 |
| 4 | C2-C3-C4-C5 101°; C4-C5-C6-C7 -43°; C5-C6-C8-N9 62°; C6-C8-N9-H19 -174° | 0.23 |
| 5 | C2-C3-C4-C5 -138°; C4-C5-C6-C7 -47°; C5-C6-C8-N9 172°; C6-C8-N9-H19 174° | 0.64 |

C#CC/C=C\C(=C)NC(C)=O:

| conformer | shape | ΔE (kcal/mol) |
| --- | --- | --- |
| 1 | C2-C3-C4-C5 93°; C4-C5-C6-C7 147°; C5-C6-N8-C9 173°; C6-N8-C9-C10 175° | 0.00 |
| 2 | C2-C3-C4-C5 -104°; C4-C5-C6-C7 47°; C5-C6-N8-C9 -171°; C6-N8-C9-C10 176° | 1.45 |
| 3 | C2-C3-C4-C5 -105°; C4-C5-C6-C7 47°; C5-C6-N8-C9 -174°; C6-N8-C9-C10 -178° | 1.48 |
| 4 | C2-C3-C4-C5 -137°; C4-C5-C6-C7 -50°; C5-C6-N8-C9 175°; C6-N8-C9-C10 177° | 1.48 |
| 5 | C2-C3-C4-C5 138°; C4-C5-C6-C7 49°; C5-C6-N8-C9 -172°; C6-N8-C9-C10 177° | 1.48 |

C#CC/C=C/C(=C)Oc1ccccc1:

| conformer | shape | ΔE (kcal/mol) |
| --- | --- | --- |
| 1 | C2-C3-C4-C5 1°; C4-C5-C6-C7 -180°; C5-C6-O8-C9 179°; C6-O8-C9-C10 92° | 0.00 |
| 2 | C2-C3-C4-C5 1°; C4-C5-C6-C7 175°; C5-C6-O8-C9 -75°; C6-O8-C9-C10 169° | 0.76 |
| 3 | C2-C3-C4-C5 125°; C4-C5-C6-C7 -180°; C5-C6-O8-C9 176°; C6-O8-C9-C10 -87° | 0.88 |
| 4 | C2-C3-C4-C5 -120°; C4-C5-C6-C7 -177°; C5-C6-O8-C9 -179°; C6-O8-C9-C10 -89° | 0.89 |
| 5 | C2-C3-C4-C5 121°; C4-C5-C6-C7 174°; C5-C6-O8-C9 -74°; C6-O8-C9-C10 165° | 1.78 |

C#CC/C=C/C(=C)P(C)C:

| conformer | shape | ΔE (kcal/mol) |
| --- | --- | --- |
| 1 | C2-C3-C4-C5 2°; C4-C5-C6-C7 -168°; C5-C6-P8-C9 75° | 0.00 |
| 2 | C2-C3-C4-C5 122°; C4-C5-C6-C7 -169°; C5-C6-P8-C9 73° | 0.38 |
| 3 | C2-C3-C4-C5 122°; C4-C5-C6-C7 168°; C5-C6-P8-C9 -176° | 0.76 |
| 4 | C2-C3-C4-C5 0°; C4-C5-C6-C7 -180°; C5-C6-P8-C9 -130° | 1.88 |

C#CC/C=C/C(=C)c1ccc(Cl)cc1:

| conformer | shape | ΔE (kcal/mol) |
| --- | --- | --- |
| 1 | C2-C3-C4-C5 -126°; C4-C5-C6-C7 168°; C5-C6-C8-C9 129° | 0.00 |
| 2 | C2-C3-C4-C5 0°; C4-C5-C6-C7 180°; C5-C6-C8-C9 -89° | 0.08 |
| 3 | C2-C3-C4-C5 0°; C4-C5-C6-C7 42°; C5-C6-C8-C9 31° | 0.77 |
| 4 | C2-C3-C4-C5 120°; C4-C5-C6-C7 -42°; C5-C6-C8-C9 -32° | 1.39 |
| 5 | C2-C3-C4-C5 -122°; C4-C5-C6-C7 -40°; C5-C6-C8-C9 147° | 1.47 |